## Electron affinities of radicals (computed, gas phase, 298.15 K, ±0.5 kcal/mol)

radical: anion; electron affinity (kcal/mol)
CSCC(C)[NH]: CSCC(C)[NH-]; 25.9
C[N]c1cnc(F)o1: C[N-]c1cnc(F)o1; 38.8
COC1[CH]C(=O)OC1: COC1[CH-]C(=O)OC1; 52.4
[CH2]S(=O)(=O)OC=CC#N: [CH2-]S(=O)(=O)OC=CC#N; 77.3